# Enthalpies of isomers (calculated, gas phase, 298.15 K)

## C7H4F2O (±0.5 kcal/mol)

isomer             relative enthalpy (kcal/mol)
O=Cc1cc(F)cc(F)c1  0.0
C#Cc1ccc(C(F)F)o1  47.4

## C16H21N2P (±0.3 kcal/mol)

isomer                             relative enthalpy (kcal/mol)
C#Cc1cc(P(C)C)cc(/N=C/C2CCCC2)c1N  0.0
C#Cc1cc(P(C)C)cc(/N=C\C2CCCC2)c1N  1.7

## C10H18N2Si (±0.6 kcal/mol)

isomer                         relative enthalpy (kcal/mol)
C[Si](C)(C)c1nc2c([nH]1)CCCC2  0.0
C[Si](C)(C)CNc1ccccc1N         11.1
CN(C[Si](C)(C)C)c1ccncc1       23.2
C[Si](C)(C)c1cc(C2CCC2)n[nH]1  35.3
C[Si](C)(C)c1cc(C2CCC2)[nH]n1  37.1

## C8H11NO4S (±0.2 kcal/mol)

isomer                                relative enthalpy (kcal/mol)
CC(=O)[C@@]1(C(N)=O)CCS[C@H]1C(=O)O   0.0
CC(=O)[C@@]1(C(N)=O)CCS[C@@H]1C(=O)O  0.7

## C8H13NO2 (±0.5 kcal/mol)

isomer                         relative enthalpy (kcal/mol)
CC(=O)[C@@H]1CC[C@@H](CN)C1=O  0.0
COC(=O)C=C=CCN(C)C             47.0

## C15H20O2 (±0.7 kcal/mol)

isomer                                   relative enthalpy (kcal/mol)
O=C(O)C[C@H]1CC[C@H](Cc2ccccc2)CC1       0.0
CC(C)(C)[C@@H]1C[C@H](Cc2ccccc2)C(=O)O1  6.6
CC(C)(C)C(=O)CCC(=O)Cc1ccccc1            19.3
CC(=O)Oc1cccc(/C=C/CC(C)(C)C)c1          23.2
CC(C)(C)c1cccc(C(=O)OCC2CC2)c1           32.3
COc1ccc([C@@H](C=O)/C=C/C(C)(C)C)cc1     50.1
COC[C@@H]1C=CCC[C@H]1c1ccc(OC)cc1        54.4
C=C(CO/C=C\C(C)C)c1ccc(OC)cc1            66.7

## C12H15ClO2 (±0.2 kcal/mol)

isomer                              relative enthalpy (kcal/mol)
COc1ccc(CC[C@@H](Cl)[C@@H]2CO2)cc1  0.0
COc1ccc(CC[C@@H](Cl)[C@H]2CO2)cc1   0.6

## C14H10ClN (±0.7 kcal/mol)

isomer                         relative enthalpy (kcal/mol)
Clc1c[nH]c2cc(-c3ccccc3)ccc12  0.0
N#Cc1ccc(-c2ccc(CCl)cc2)cc1    5.1
N#CCc1ccc(-c2ccc(Cl)cc2)cc1    6.6